Reaction enthalpies from bond strengths (computed, gas phase, 298.15 K, bond dissociation enthalpies in kcal/mol, machine-learned potential, ±0.5 kcal/mol)

C#CC(N)C(=O)NCS + hydrogen bromide (Br) → NBr + C#CCC(=O)NCS
Broken: N-C in C#CC(N)C(=O)NCS 70.6, Br-H in hydrogen bromide (Br) 87.2
Formed: N-Br in NBr 52.1, C-H in C#CCC(=O)NCS 86.6
ΔH = 157.8 - 138.7 = 19.1 kcal/mol

C#CC(N)C(=O)NC[N+](=O)[O-] + ammonia (N) → NC(N)C(=O)NC[N+](=O)[O-] + acetylene (C#C)
Broken: C-C in C#CC(N)C(=O)NC[N+](=O)[O-] 103.6, N-H in ammonia (N) 107.2
Formed: C-N in NC(N)C(=O)NC[N+](=O)[O-] 72.7, C-H in acetylene (C#C) 133.2
ΔH = 210.8 - 205.9 = 4.9 kcal/mol